Calculated reaction enthalpies from bond strengths (isolated molecules, 298.15 K, bond dissociation enthalpies in kJ/mol, machine-learned potential, ±2 kJ/mol)

O=Cc1ccc(-c2ccccc2)cc1 + Cl (hydrogen chloride) -> Clc1ccc(-c2ccccc2)cc1 ((4-chlorophenyl)benzene) + C=O (formaldehyde)
Broken: C-C in O=Cc1ccc(-c2ccccc2)cc1 417, Cl-H in Cl (hydrogen chloride) 431
Formed: C-Cl in Clc1ccc(-c2ccccc2)cc1 ((4-chlorophenyl)benzene) 407, C-H in C=O (formaldehyde) 368
ΔH = 848 - 775 = 73 kJ/mol

O=Cc1ccc(C(=O)O)cc1 + BrBr (bromine) -> O=CBr + O=C(O)c1ccc(Br)cc1
Broken: C-C in O=Cc1ccc(C(=O)O)cc1 411, Br-Br in BrBr (bromine) 192
Formed: C-Br in O=CBr 283, C-Br in O=C(O)c1ccc(Br)cc1 343
ΔH = 603 - 626 = -23 kJ/mol

O=[N+]([O-])Nc1ccc(C2CC2)cc1 + Cl (hydrogen chloride) -> Clc1ccc(C2CC2)cc1 ((4-chlorophenyl)cyclopropane) + N[N+](=O)[O-]
Broken: C-N in O=[N+]([O-])Nc1ccc(C2CC2)cc1 432, Cl-H in Cl (hydrogen chloride) 431
Formed: C-Cl in Clc1ccc(C2CC2)cc1 ((4-chlorophenyl)cyclopropane) 407, N-H in N[N+](=O)[O-] 444
ΔH = 863 - 851 = 12 kJ/mol